Calculated conformers of O=C[C@@]1(NC(=O)NC2(C(=O)O)CCCCC2)CSC[C@@]1(F)B(O)O (gas phase, atoms numbered as in the SMILES, hydrogens last, ±0.1 kcal/mol):

conformer: shape | energy above the lowest (kcal/mol)
- 1: O1-C2-C3-N4 -177°; C2-C3-N4-C5 54°; C3-N4-C5-O6 8°; N4-C5-N7-C8 -172°; C5-N7-C8-C9 48°; N7 on C8 equatorial; C9 on C8 axial | 0.00
- 2: O1-C2-C3-N4 -157°; C2-C3-N4-C5 60°; C3-N4-C5-O6 -17°; N4-C5-N7-C8 -171°; C5-N7-C8-C9 49° | 3.94
- 3: O1-C2-C3-N4 155°; C2-C3-N4-C5 64°; C3-N4-C5-O6 -4°; N4-C5-N7-C8 -33°; C5-N7-C8-C9 90°; N7 on C8 equatorial; C9 on C8 axial | 4.99
- 4: O1-C2-C3-N4 74°; C2-C3-N4-C5 45°; C3-N4-C5-O6 5°; N4-C5-N7-C8 -172°; C5-N7-C8-C9 49°; hydrogen bond N4-H···O23 2.21 Å | 5.47
- 5: O1-C2-C3-N4 39°; C2-C3-N4-C5 53°; C3-N4-C5-O6 11°; N4-C5-N7-C8 -172°; C5-N7-C8-C9 50°; N7 on C8 equatorial; C9 on C8 axial | 6.18